**Acidities, calculated (isolated molecules, 298.15 K, ±0.5 kcal/mol)**

Nc1ccc([N+](=O)[O-])cc1:

ion formed	atom	deprotonation enthalpy (kcal/mol)
[NH-]c1ccc([N+](=O)[O-])cc1	N	343.4

CS(=O)(=O)CC(=O)NCBr:

ion formed	atom	deprotonation enthalpy (kcal/mol)
CS(=O)(=O)[CH-]C(=O)NCBr	C	333.9
[CH2-]S(=O)(=O)CC(=O)NCBr	C	352.3